Calculated reaction thermochemistry (gas phase, 298.15 K, from a machine-learned potential, ±0.02 eV):

{"reaction": "COC(CO)CO + ClCl ⇌ COC(Cl)(CO)CO + Cl", "type": "chlorination of a saturated carbon", "reaction_enthalpy_ev": -1.551}
{"reaction": "COC(CO)CO ⇌ COC(C=O)CO + [H][H]", "type": "loss of hydrogen from the alcohol", "reaction_enthalpy_ev": 0.866}
{"reaction": "COC(CO)COC(F)(F)F + C ⇌ CCO + COCCOC(F)(F)F", "type": "exchange of groups with methane", "reaction_enthalpy_ev": 0.273}
{"reaction": "COC(CO)COC(F)(F)F + ClCl ⇌ COC(COC(F)(F)F)C(O)Cl + Cl", "type": "chlorination of a saturated carbon", "reaction_enthalpy_ev": -1.421}
{"reaction": "COC(CO)CSC + ClCl ⇌ COC(CO)CSCCl + Cl", "type": "chlorination of a saturated carbon", "reaction_enthalpy_ev": -1.171}
{"reaction": "COC(CO)CSC + C ⇌ CO + COC(C)CSC", "type": "exchange of groups with methane", "reaction_enthalpy_ev": 0.270}
{"reaction": "COCC(Br)CO ⇌ COCC=CO + Br", "type": "loss of hydrogen bromide", "reaction_enthalpy_ev": 0.553}
{"reaction": "COCC(Br)CO + Cl ⇌ COCC(Cl)CO + Br", "type": "exchange of bromine for chlorine", "reaction_enthalpy_ev": 0.092}